Enthalpies of isomers, computed (isolated molecules, 298.15 K):

C10H22OSi (±0.02 eV)

isomer: ΔH relative to the lowest isomer listed (eV)
C[Si](C)(C)[C@@H]1CCCCCCO1: 0.583
CO[C@@H]1CCC[C@H]([Si](C)(C)C)C1: 0.156
C[Si](C)(CCO)C1CCCCC1: 0.000

C8H14O2 (±0.009 eV)

OC[C@@H]1C[C@H](C2CC2)CO1: 0.002
OC[C@@H]1C[C@@H](C2CC2)CO1: 0.000

C4H5BFNO4 (±0.009 eV)

O=C1NC(=O)[C@H](B(O)O)[C@@H]1F: 0.034
O=C1NC(=O)[C@@H](B(O)O)[C@@H]1F: 0.000